**Calculated enthalpies of homolysis (gas phase, 298.15 K, from a machine-learned potential, ±1.8 kJ/mol)**

O=CC1C=CC1:

bond: radicals formed; enthalpy of homolysis (kJ/mol)
- C-C: formyl radical, [CH]=O + [CH]1C=CC1; 312.5
- C-H: O=C[C]1C=CC1 + hydrogen atom, [H]; 349.1
- C-H: O=[C]C1C=CC1 + hydrogen atom, [H]; 374.6
- C-H: O=CC1[CH]C=C1 + hydrogen atom, [H]; 379.2
- C-H: O=CC1C=[C]C1 + hydrogen atom, [H]; 468.1
- C-H: O=CC1[C]=CC1 + hydrogen atom, [H]; 470.2

O=[N+]([O-])C1=CCC1:

- C-N: O=[N+][O-] + [C]1=CCC1; 306.6
- C-H: O=[N+]([O-])C1=C[CH]C1 + hydrogen atom, [H]; 374.0
- C-H: O=[N+]([O-])C1=CC[CH]1 + hydrogen atom, [H]; 390.4
- C-H: O=[N+]([O-])C1=[C]CC1 + hydrogen atom, [H]; 482.9

O=[N+]([O-])C1C=CC1:

- C-N: O=[N+][O-] + [CH]1C=CC1; 220.7
- C-H: O=[N+]([O-])[C]1C=CC1 + hydrogen atom, [H]; 374.7
- C-H: O=[N+]([O-])C1[CH]C=C1 + hydrogen atom, [H]; 384.8
- C-H: O=[N+]([O-])C1C=[C]C1 + hydrogen atom, [H]; 474.0
- C-H: O=[N+]([O-])C1[C]=CC1 + hydrogen atom, [H]; 477.4